## Conformers, calculated (gas phase, atoms numbered as in the SMILES, hydrogens last, ±0.1 kcal/mol)

### C=C[C@@H](S/C=C\Oc1ccccc1)C1CCC1

conformer,shape,ΔE (kcal/mol)
1,C1-C2-C3-S4 119°; C2-C3-S4-C5 -64°; C3-S4-C5-C6 -167°; C5-C6-O7-C8 149°; C6-O7-C8-C9 -28°,0.00
2,C1-C2-C3-S4 -118°; C2-C3-S4-C5 65°; C3-S4-C5-C6 151°; C5-C6-O7-C8 -149°; C6-O7-C8-C9 -157°,0.23
3,C1-C2-C3-S4 120°; C2-C3-S4-C5 -63°; C3-S4-C5-C6 163°; C5-C6-O7-C8 -146°; C6-O7-C8-C9 -157°,0.33
4,C1-C2-C3-S4 115°; C2-C3-S4-C5 -64°; C3-S4-C5-C6 -161°; C5-C6-O7-C8 153°; C6-O7-C8-C9 -26°,1.34

### C=C[C@@H](S/C=C/Oc1ccccc1)[S@](C)=O

conformer,shape,ΔE (kcal/mol)
1,C1-C2-C3-S4 5°; C2-C3-S4-C5 -143°; C3-S4-C5-C6 -92°; C5-C6-O7-C8 -157°; C6-O7-C8-C9 -155°,0.00
2,C1-C2-C3-S4 114°; C2-C3-S4-C5 36°; C3-S4-C5-C6 95°; C5-C6-O7-C8 157°; C6-O7-C8-C9 -31°,0.34
3,C1-C2-C3-S4 109°; C2-C3-S4-C5 -77°; C3-S4-C5-C6 103°; C5-C6-O7-C8 156°; C6-O7-C8-C9 -30°,2.88
4,C1-C2-C3-S4 110°; C2-C3-S4-C5 -76°; C3-S4-C5-C6 102°; C5-C6-O7-C8 -159°; C6-O7-C8-C9 33°,3.39
5,C1-C2-C3-S4 109°; C2-C3-S4-C5 -77°; C3-S4-C5-C6 98°; C5-C6-O7-C8 -161°; C6-O7-C8-C9 34°,3.39

### C=C[C@@H](S/C=C\Oc1ccccc1)[S@@](C)=O

conformer,shape,ΔE (kcal/mol)
1,C1-C2-C3-S4 124°; C2-C3-S4-C5 -168°; C3-S4-C5-C6 48°; C5-C6-O7-C8 -134°; C6-O7-C8-C9 31°,0.00
2,C1-C2-C3-S4 7°; C2-C3-S4-C5 -164°; C3-S4-C5-C6 -162°; C5-C6-O7-C8 -155°; C6-O7-C8-C9 31°,0.40
3,C1-C2-C3-S4 7°; C2-C3-S4-C5 -164°; C3-S4-C5-C6 -110°; C5-C6-O7-C8 -159°; C6-O7-C8-C9 35°,0.60
4,C1-C2-C3-S4 153°; C2-C3-S4-C5 -171°; C3-S4-C5-C6 51°; C5-C6-O7-C8 160°; C6-O7-C8-C9 -38°,0.69
5,C1-C2-C3-S4 122°; C2-C3-S4-C5 -164°; C3-S4-C5-C6 150°; C5-C6-O7-C8 -152°; C6-O7-C8-C9 -153°,0.93

### C=C[C@@H](S/C=C/P(C)C)C(C)C

conformer,shape,ΔE (kcal/mol)
1,C1-C2-C3-S4 118°; C2-C3-S4-C5 -67°; C3-S4-C5-C6 -165°; C5-C6-P7-C8 127°; C2-C3-C10-C11 66°,0.00
2,C1-C2-C3-S4 119°; C2-C3-S4-C5 -63°; C3-S4-C5-C6 -171°; C5-C6-P7-C8 -135°; C2-C3-C10-C11 68°,0.01
3,C1-C2-C3-S4 115°; C2-C3-S4-C5 -60°; C3-S4-C5-C6 -177°; C5-C6-P7-C8 116°; C2-C3-C10-C11 57°,0.83
4,C1-C2-C3-S4 112°; C2-C3-S4-C5 67°; C3-S4-C5-C6 178°; C5-C6-P7-C8 -127°; C2-C3-C10-C11 57°,1.55
5,C1-C2-C3-S4 -10°; C2-C3-S4-C5 -69°; C3-S4-C5-C6 -170°; C5-C6-P7-C8 130°; C2-C3-C10-C11 -63°,1.57

### C=C[C@@H](S/C=C/P(C)C)[C@@H]1CO1

conformer,shape,ΔE (kcal/mol)
1,C1-C2-C3-S4 -126°; C2-C3-S4-C5 58°; C3-S4-C5-C6 158°; C5-C6-P7-C8 -124°; C2-C3-C10-C11 144°,0.00
2,C1-C2-C3-S4 114°; C2-C3-S4-C5 -68°; C3-S4-C5-C6 -166°; C5-C6-P7-C8 -136°; C2-C3-C10-C11 27°,0.41
3,C1-C2-C3-S4 9°; C2-C3-S4-C5 65°; C3-S4-C5-C6 163°; C5-C6-P7-C8 136°; C2-C3-C10-C11 139°,0.93
4,C1-C2-C3-S4 -3°; C2-C3-S4-C5 -69°; C3-S4-C5-C6 177°; C5-C6-P7-C8 132°; C2-C3-C10-C11 142°,1.23

### C=C[C@@H](S/C=C\P(C)C)[C@@H]1CO1

conformer,shape,ΔE (kcal/mol)
1,C1-C2-C3-S4 -125°; C2-C3-S4-C5 60°; C3-S4-C5-C6 148°; C5-C6-P7-C8 74°; C2-C3-C10-C11 144°,0.00
2,C1-C2-C3-S4 116°; C2-C3-S4-C5 -62°; C3-S4-C5-C6 -152°; C5-C6-P7-C8 -78°; C2-C3-C10-C11 151°,0.49
3,C1-C2-C3-S4 113°; C2-C3-S4-C5 -67°; C3-S4-C5-C6 -153°; C5-C6-P7-C8 -176°; C2-C3-C10-C11 29°,0.55
4,C1-C2-C3-S4 115°; C2-C3-S4-C5 69°; C3-S4-C5-C6 -173°; C5-C6-P7-C8 134°; C2-C3-C10-C11 32°,0.61
5,C1-C2-C3-S4 120°; C2-C3-S4-C5 -58°; C3-S4-C5-C6 157°; C5-C6-P7-C8 78°; C2-C3-C10-C11 150°,0.86